Computed positions (Å) and forces (eV/Å, ±0.009), distorted molecules. Atoms in the order of the SMILES, hydrogens last

## CC(=O)C[C@H]1C=CCC[C@H]1CC(=O)O

Energy above the relaxed shape: 0.652 eV

Positions:
C1 2.332 2.036 1.949
C2 1.771 0.651 1.708
O3 2.452 -0.316 1.682
C4 0.251 0.545 1.584
C5 -0.284 -0.686 0.935
C6 -1.692 -1.005 1.478
C7 -2.794 -0.971 0.706
C8 -2.723 -0.571 -0.741
C9 -1.417 0.048 -1.152
C10 -0.265 -0.744 -0.624
C11 1.044 -0.279 -1.149
C12 1.198 -0.603 -2.666
O13 0.551 -1.412 -3.262
O14 2.148 0.106 -3.241
H15 3.346 1.958 2.323
H16 2.263 2.624 1.064
H17 1.765 2.507 2.770
H18 -0.171 0.693 2.610
H19 -0.129 1.445 1.019
H20 0.386 -1.562 1.266
H21 -1.759 -1.233 2.521
H22 -3.717 -1.157 1.183
H23 -2.961 -1.432 -1.343
H24 -3.600 0.167 -0.919
H25 -1.368 1.058 -0.749
H26 -1.430 0.178 -2.207
H27 -0.473 -1.735 -0.902
H28 1.238 0.734 -1.054
H29 1.875 -0.768 -0.657
H30 2.255 -0.129 -4.139

Forces:
C1 -0.248 -0.589 1.494
C2 -1.533 1.530 0.317
O3 1.488 -1.766 -0.104
C4 -0.361 2.078 -0.134
C5 -0.092 -2.984 0.420
C6 0.419 0.476 -1.378
C7 1.950 0.486 0.214
C8 -2.370 1.087 0.435
C9 -0.630 0.900 0.640
C10 -0.258 1.343 1.494
C11 0.701 -2.074 -2.186
C12 -0.593 -0.158 1.499
O13 -0.530 -0.606 -0.327
O14 1.011 1.500 1.468
H15 0.230 -0.049 -0.361
H16 -0.026 0.575 -0.621
H17 -0.069 0.025 -0.524
H18 0.360 -0.235 -0.625
H19 0.389 -0.601 0.556
H20 -0.807 1.187 -0.302
H21 -0.044 -0.126 0.481
H22 -1.044 -0.294 0.118
H23 -0.015 -0.395 -0.430
H24 1.368 -1.051 0.106
H25 -0.001 0.236 0.160
H26 0.312 -0.149 -1.010
H27 0.224 -1.554 -0.321
H28 0.053 2.151 0.341
H29 0.201 -0.303 0.098
H30 -0.084 -0.642 -1.517

## C/N=C(/CCCO)OC

Energy above the relaxed shape: 0.250 eV

Positions:
C1 2.176 -1.381 0.864
N2 1.183 -0.320 0.555
C3 -0.001 -0.619 0.215
C4 -1.034 0.417 -0.121
C5 -0.649 1.872 0.138
C6 0.436 2.453 -0.769
O7 1.744 2.273 -0.280
O8 -0.359 -1.930 0.143
C9 -1.671 -2.289 -0.268
H10 2.201 -2.083 -0.011
H11 3.071 -0.999 1.088
H12 1.747 -2.011 1.688
H13 -1.940 0.186 0.443
H14 -1.304 0.300 -1.175
H15 -1.559 2.460 -0.001
H16 -0.339 2.000 1.176
H17 0.328 2.028 -1.776
H18 0.285 3.528 -0.857
H19 1.767 1.369 0.079
H20 -1.672 -3.372 -0.316
H21 -1.909 -1.885 -1.250
H22 -2.419 -1.963 0.454

Forces:
C1 -5.383 -2.569 -1.306
N2 0.748 0.135 0.177
C3 0.403 -0.202 0.128
C4 -0.003 0.036 0.001
C5 0.018 -0.026 -0.001
C6 -0.011 0.004 0.028
O7 0.001 0.046 -0.022
O8 0.015 -0.055 -0.004
C9 -0.017 -0.017 0.004
H10 0.381 0.603 0.674
H11 3.188 1.519 0.795
H12 0.686 0.569 -0.458
H13 0.003 0.000 0.003
H14 -0.004 -0.002 -0.003
H15 -0.007 0.005 -0.003
H16 0.000 0.001 -0.002
H17 0.005 -0.006 -0.009
H18 0.007 0.004 -0.003
H19 -0.026 -0.039 0.010
H20 -0.006 -0.004 -0.003
H21 -0.004 0.000 -0.001
H22 0.006 0.000 -0.004

## NC[C@H](N)C(N)=O

Energy above the relaxed shape: 6.900 eV

Positions:
N1 0.415 1.073 1.438
C2 0.614 -0.433 1.289
C3 0.184 -0.689 0.032
N4 1.242 -0.241 -0.989
C5 -1.142 -0.079 -0.373
N6 -1.311 0.374 -1.736
O7 -1.934 0.089 0.328
H8 -0.531 1.457 1.347
H9 0.951 1.309 2.387
H10 1.211 -0.850 1.604
H11 -0.186 -0.994 1.945
H12 0.259 -1.697 -0.239
H13 1.405 0.785 -0.906
H14 1.969 -0.829 -1.249
H15 -0.513 0.402 -2.549
H16 -2.248 0.788 -2.148

Forces:
N1 4.047 -0.435 3.284
C2 -22.888 13.819 -2.786
C3 2.565 -0.610 -8.435
N4 -2.779 3.125 0.584
C5 11.057 -1.290 -12.616
N6 1.149 0.718 -4.049
O7 -13.204 2.235 11.959
H8 0.569 -0.917 0.796
H9 -2.197 0.036 -2.788
H10 20.452 -11.343 9.011
H11 0.419 1.069 -0.538
H12 -0.983 -1.991 0.096
H13 0.433 -1.649 -0.088
H14 1.338 -0.907 0.068
H15 -2.525 -0.487 3.443
H16 2.547 -1.374 2.061

## O=C(O)CC[C@H](Cl)CO

Energy above the relaxed shape: 4.007 eV

Positions:
O1 -1.467 1.559 -1.330
C2 -0.294 1.459 -1.731
O3 0.181 2.454 -2.517
C4 0.612 0.379 -1.539
C5 -0.036 -0.712 -0.318
C6 -0.001 -0.330 0.972
Cl7 1.800 -0.002 1.343
C8 -0.460 -1.214 1.803
O9 -0.462 -0.826 3.180
H10 -0.349 3.132 -2.685
H11 0.794 -0.254 -2.558
H12 1.605 0.418 -1.212
H13 0.514 -1.789 -0.628
H14 -0.997 -1.016 -0.731
H15 -0.389 0.672 0.948
H16 -1.632 -1.373 1.515
H17 0.064 -2.256 1.792
H18 0.463 -0.383 3.364

Forces:
O1 2.482 -0.919 -0.237
C2 -3.987 3.726 -0.449
O3 5.112 -5.050 0.877
C4 -0.600 -6.351 0.383
C5 1.946 -4.177 -11.273
C6 4.868 7.791 -1.855
Cl7 0.061 0.077 0.423
C8 -5.465 -7.964 7.247
O9 2.338 1.464 0.354
H10 -4.155 4.035 -0.600
H11 -1.074 1.453 2.218
H12 1.331 1.552 0.451
H13 -0.731 2.750 1.354
H14 -0.559 0.681 0.530
H15 -0.622 0.480 1.075
H16 2.607 0.107 0.780
H17 -0.889 1.721 -0.656
H18 -2.666 -1.377 -0.621

## CCCO/C=C\S(C)(=O)=O

Energy above the relaxed shape: 7.128 eV

Positions:
C1 -2.520 -0.915 -0.086
C2 -1.855 -1.012 1.288
C3 -0.345 -1.775 0.806
O4 0.324 -0.807 0.103
C5 0.795 0.183 1.043
C6 1.330 1.534 0.685
S7 1.240 2.031 -0.847
C8 2.077 0.948 -1.837
O9 -0.294 1.736 -1.328
O10 1.751 3.225 -0.884
H11 -2.560 -1.661 -0.983
H12 -3.457 -0.334 0.066
H13 -1.909 0.147 -0.553
H14 -2.386 -2.172 1.605
H15 -1.677 -0.310 1.943
H16 -0.502 -2.716 0.007
H17 0.245 -2.156 1.870
H18 0.926 -0.293 2.019
H19 1.739 2.045 1.546
H20 3.190 1.187 -1.680
H21 1.593 -0.098 -1.705
H22 1.708 1.299 -2.832

Forces:
C1 0.824 6.508 -1.886
C2 0.277 -12.827 -5.875
C3 -2.118 -2.206 2.274
O4 2.468 3.342 1.721
C5 1.653 2.002 -3.008
C6 -2.228 -7.498 5.108
S7 -12.526 -10.735 -3.404
C8 0.745 -1.366 -1.275
O9 5.787 1.516 1.918
O10 5.240 12.595 -0.991
H11 0.294 0.885 2.528
H12 -0.082 -1.152 -0.413
H13 -1.391 -3.104 0.563
H14 1.278 3.626 0.649
H15 0.257 3.740 3.120
H16 0.181 2.502 2.490
H17 -1.341 0.856 -3.076
H18 -0.096 0.702 -0.062
H19 0.080 0.387 -0.470
H20 -1.522 -1.138 -0.423
H21 1.534 1.636 0.010
H22 0.685 -0.268 0.502

## C=C(CO/C=C/[N+](=O)[O-])S(C)(=O)=O

Energy above the relaxed shape: 0.954 eV

Positions:
C1 -0.946 0.433 -2.658
C2 -0.611 -0.185 -1.529
C3 0.519 0.227 -0.645
O4 -0.017 0.612 0.627
C5 0.875 0.949 1.562
C6 2.206 0.965 1.424
N7 3.009 1.367 2.555
O8 4.220 1.358 2.377
O9 2.456 1.688 3.599
S10 -1.442 -1.701 -1.115
C11 -2.677 -1.340 0.003
O12 -2.215 -2.107 -2.249
O13 -0.444 -2.567 -0.557
H14 -0.427 1.328 -2.971
H15 -1.728 0.037 -3.289
H16 1.206 -0.610 -0.502
H17 1.049 1.075 -1.085
H18 0.419 1.231 2.499
H19 2.789 0.708 0.560
H20 -3.046 -2.181 0.470
H21 -2.009 -0.818 0.992
H22 -3.296 -0.555 -0.233

Forces:
C1 -0.057 -0.051 -0.010
C2 -0.070 0.048 0.256
C3 0.014 0.039 0.029
O4 0.029 0.000 -0.038
C5 -0.020 -0.002 -0.005
C6 0.015 0.008 0.018
N7 0.004 -0.006 -0.039
O8 -0.007 0.003 0.005
O9 -0.003 -0.001 0.010
S10 -0.112 -0.718 -1.285
C11 4.599 2.745 5.092
O12 0.370 -0.223 -0.819
O13 -0.192 0.242 0.137
H14 0.030 -0.002 -0.008
H15 -0.002 0.002 0.016
H16 -0.004 0.005 0.002
H17 -0.003 -0.024 0.008
H18 0.003 -0.001 0.004
H19 -0.001 0.000 0.004
H20 -1.136 -1.926 0.336
H21 -1.777 -1.376 -2.602
H22 -1.676 1.240 -1.113

## OCC[C@H]1COO1

Energy above the relaxed shape: 0.360 eV

Positions:
O1 -2.118 -0.359 0.718
C2 -1.121 -1.051 -0.005
C3 0.262 -0.883 0.611
C4 0.888 0.474 0.383
C5 0.992 0.970 -1.046
O6 -0.093 1.893 -0.803
O7 -0.036 1.578 0.656
H8 -1.836 0.559 0.771
H9 -1.117 -0.739 -1.054
H10 -1.368 -1.977 0.019
H11 0.948 -1.630 0.199
H12 0.186 -1.072 1.682
H13 1.791 0.599 0.979
H14 1.912 1.503 -1.281
H15 0.743 0.262 -1.834

Forces:
O1 -0.035 0.121 0.040
C2 1.597 5.831 -0.178
C3 0.031 0.068 -0.040
C4 0.032 0.006 0.009
C5 0.006 0.015 0.010
O6 0.013 -0.009 0.000
O7 0.002 -0.011 -0.002
H8 -0.028 -0.004 0.006
H9 0.040 0.099 -0.026
H10 -1.628 -6.114 0.179
H11 -0.003 0.004 -0.005
H12 -0.004 -0.002 0.013
H13 -0.011 0.010 -0.005
H14 -0.011 -0.009 0.003
H15 -0.003 -0.003 -0.004

## CS(=O)(=O)CC(=N)OCC(F)F

Energy above the relaxed shape: 2.192 eV

Positions:
C1 -1.663 1.598 -0.074
S2 -0.521 2.072 1.182
O3 -1.247 2.643 2.274
O4 0.555 2.797 0.572
C5 0.143 0.517 1.758
C6 0.802 -0.264 0.655
N7 1.819 0.055 -0.024
O8 0.119 -1.408 0.427
C9 0.782 -1.960 -0.640
C10 0.339 -1.678 -1.985
F11 -0.983 -1.370 -2.088
F12 0.606 -2.655 -2.888
H13 -2.440 0.980 0.368
H14 -1.140 1.068 -0.865
H15 -2.084 2.526 -0.453
H16 -0.666 -0.044 2.218
H17 0.865 0.812 2.518
H18 2.167 0.964 0.262
H19 1.695 -2.389 -0.502
H20 0.092 -3.185 -0.511
H21 0.917 -0.796 -2.237

Forces:
C1 0.007 -0.022 -0.021
S2 -0.019 0.057 0.051
O3 0.007 -0.014 -0.016
O4 0.012 -0.024 -0.006
C5 0.114 0.078 0.024
C6 -0.437 1.376 1.427
N7 -0.181 0.036 0.080
O8 1.205 2.114 -0.001
C9 -6.015 -8.830 0.640
C10 0.630 2.468 -1.980
F11 0.218 -0.284 0.457
F12 0.034 0.007 0.809
H13 -0.008 0.002 0.005
H14 -0.008 0.010 -0.004
H15 -0.001 0.002 0.000
H16 0.001 -0.009 0.001
H17 -0.016 0.021 0.023
H18 -0.009 0.025 -0.023
H19 2.836 -0.006 0.315
H20 1.859 2.619 -0.644
H21 -0.228 0.375 -1.137